# Acidities, calculated (isolated molecules, 298.15 K, ±0.6 kcal/mol)

## C[Si](C)(C)CC(=O)C(O)c1ccc(C#N)cc1

| ion formed | atom | deprotonation enthalpy (kcal/mol) |
| --- | --- | --- |
| C[Si](C)(C)CC(=O)[C-](O)c1ccc(C#N)cc1 | C | 336.3 |
| C[Si](C)(C)[CH-]C(=O)C(O)c1ccc(C#N)cc1 | C | 338.9 |

## CS(=O)(=O)C1COO1

| ion formed | atom | deprotonation enthalpy (kcal/mol) |
| --- | --- | --- |
| [CH2-]S(=O)(=O)C1COO1 | C | 356.2 |

## O=C(O)CCC(O)=Cc1ccccc1

| ion formed | atom | deprotonation enthalpy (kcal/mol) |
| --- | --- | --- |
| O=C([O-])CCC(O)=Cc1ccccc1 | O | 322.9 |
| O=C(O)CCC([O-])=Cc1ccccc1 | O | 327.8 |
| O=C(O)[CH-]CC(O)=Cc1ccccc1 | C | 347.8 |